Reaction energies, computed (gas phase, 298.15 K, machine-learned potential, ±3 kJ/mol)

reaction                                                   ΔH (kJ/mol)  Gibbs energy of reaction (kJ/mol)
CC(=O)c1cc(S)nc(C=O)n1 + O ⇌ CC(=O)c1cc(S)nc(C(O)O)n1      -39.5        8.9
CC(=O)c1cc(S)nc(C=O)n1 + CN ⇌ CN=C(C)c1cc(S)nc(C=O)n1 + O  -13.6        -9.5